Computed proton affinities (isolated molecules, 298.15 K, ±0.5 kcal/mol)

OCCc1nsc2ccccc12:

ion formed	atom	proton affinity (kcal/mol)
OCCc1[nH+]sc2ccccc12	N	224.0

C=CCC(C#N)P(C)C:

ion formed	atom	proton affinity (kcal/mol)
C=CCC(C#N)[PH+](C)C	P	218.4
C=CCC(C#[NH+])P(C)C	N	196.8

C=C(NC)c1ccns1:

ion formed	atom	proton affinity (kcal/mol)
C=C(NC)c1cc[nH+]s1	N	218.2
C=C([NH2+]C)c1ccns1	N	209.0

CC(=O)N(C)CC(N)=O:

ion formed	atom	proton affinity (kcal/mol)
CC(=[OH+])N(C)CC(N)=O	O	221.6

CS(=O)(=O)c1cc(Br)cc(CO)c1:

ion formed	atom	proton affinity (kcal/mol)
CS(=O)(=[OH+])c1cc(Br)cc(CO)c1	O	198.3
CS(=O)(=O)c1cc(Br)cc(C[OH2+])c1	O	183.1

N#Cc1nc(CN)cc(C(F)(F)F)n1:

ion formed	atom	proton affinity (kcal/mol)
N#Cc1nc(C[NH3+])cc(C(F)(F)F)n1	N	207.9
N#Cc1nc(C(F)(F)F)cc(CN)[nH+]1	N	205.5
N#Cc1nc(CN)cc(C(F)(F)F)[nH+]1	N	198.6
[NH+]#Cc1nc(CN)cc(C(F)(F)F)n1	N	186.9

CC(=O)Oc1ccc([N+](=O)[O-])[nH]1:

ion formed	atom	proton affinity (kcal/mol)
CC(=[OH+])Oc1ccc([N+](=O)[O-])[nH]1	O	184.7